Tautomeric equilibria, computed (gas phase, 298.15 K, from a machine-learned potential, ±0.6 kcal/mol):

{"tautomer_a": "NCc1cccc(OC=C(N)O)c1", "tautomer_b": "NCc1cccc(OCC(N)=O)c1", "delta_h_a_to_b_kcal_per_mol": -24.2, "delta_g_a_to_b_kcal_per_mol": -24.4}
{"tautomer_a": "N=C(O)COc1cccc(CN)c1", "tautomer_b": "NCc1cccc(OCC(N)=O)c1", "delta_h_a_to_b_kcal_per_mol": -12.4, "delta_g_a_to_b_kcal_per_mol": -13.0}
{"tautomer_a": "NCc1cccc(OC=CO)c1", "tautomer_b": "NCc1cccc(OCC=O)c1", "delta_h_a_to_b_kcal_per_mol": -11.3, "delta_g_a_to_b_kcal_per_mol": -11.2}